Computed tautomers (gas phase, 298.15 K, ±1.7 kJ/mol)

tautomer A	tautomer B	ΔH (A to B) (kJ/mol)	ΔG (A to B) (kJ/mol)
C=C(O)C1(N)N(C)CCN1C#N	CC(=O)C1(N)N(C)CCN1C#N	-36	-41
C=C(O)C1(NC=O)CC1	CC(=O)C1(NC=O)CC1	-46	-50
C=C(O)C1(N=CO)CC1	CC(=O)C1(NC=O)CC1	-107	-108
CC(=O)C1(N=CO)CC1	CC(=O)C1(NC=O)CC1	-51	-49
C=C(O)C1(O)CCON1	CC(=O)C1(O)CCON1	-53	-54